Computed enthalpies of isomers of C5H3BrN2O2 (isolated molecules, 298.15 K, ±0.5 kcal/mol)

isomer,relative enthalpy (kcal/mol)
O=C(O)c1cc(Br)ncn1,0.0
O=C(O)c1ccnc(Br)n1,1.0
O=C(O)c1cncnc1Br,5.1
O=Cc1cc(Br)nc(O)n1,9.9
O=C(O)c1ccc(Br)nn1,22.2